Bond lengths and angles (computed, gas phase, atoms numbered as in the SMILES, hydrogens last):

**CP(C)O[C@H](CN)C(=O)Nc1ccc(F)cc1F**

{"bond": "C1-P2", "length_angstrom": 1.822}
{"bond": "P2-C3", "length_angstrom": 1.829}
{"bond": "P2-O4", "length_angstrom": 1.665}
{"bond": "O4-C5", "length_angstrom": 1.424}
{"bond": "C5-C6", "length_angstrom": 1.528}
{"bond": "C6-N7", "length_angstrom": 1.450}
{"bond": "C5-C8", "length_angstrom": 1.524}
{"bond": "C8=O9", "length_angstrom": 1.217}
{"bond": "C8-N10", "length_angstrom": 1.359}
{"bond": "N10-C11", "length_angstrom": 1.398}
{"bond": "C11:C12", "length_angstrom": 1.395}
{"bond": "C12:C13", "length_angstrom": 1.392}
{"bond": "C13:C14", "length_angstrom": 1.380}
{"bond": "C14-F15", "length_angstrom": 1.341}
{"bond": "C14:C16", "length_angstrom": 1.385}
{"bond": "C16:C17", "length_angstrom": 1.377}
{"bond": "C17-F18", "length_angstrom": 1.349}
{"bond": "C17:C11", "length_angstrom": 1.394}
{"bond": "C1-H19", "length_angstrom": 1.090}
{"bond": "C1-H20", "length_angstrom": 1.090}
{"bond": "C1-H21", "length_angstrom": 1.088}
{"bond": "C3-H22", "length_angstrom": 1.091}
{"bond": "C3-H23", "length_angstrom": 1.091}
{"bond": "C3-H24", "length_angstrom": 1.089}
{"bond": "C5-H25", "length_angstrom": 1.094}
{"bond": "C6-H26", "length_angstrom": 1.091}
{"bond": "C6-H27", "length_angstrom": 1.088}
{"bond": "N7-H28", "length_angstrom": 1.012}
{"bond": "N7-H29", "length_angstrom": 1.011}
{"bond": "N10-H30", "length_angstrom": 1.008}
{"bond": "C12-H31", "length_angstrom": 1.077}
{"bond": "C13-H32", "length_angstrom": 1.079}
{"bond": "C16-H33", "length_angstrom": 1.079}

{"angle": "C1-P2-C3", "value_degrees": 98.4}
{"angle": "C1-P2-O4", "value_degrees": 96.8}
{"angle": "C3-P2-O4", "value_degrees": 100.5}
{"angle": "P2-O4-C5", "value_degrees": 118.2}
{"angle": "O4-C5-C6", "value_degrees": 108.7}
{"angle": "O4-C5-C8", "value_degrees": 111.9}
{"angle": "C6-C5-C8", "value_degrees": 109.6}
{"angle": "C5-C6-N7", "value_degrees": 114.7}
{"angle": "C5-C8-O9", "value_degrees": 120.4}
{"angle": "C5-C8-N10", "value_degrees": 114.1}
{"angle": "O9-C8-N10", "value_degrees": 125.5}
{"angle": "C8-N10-C11", "value_degrees": 127.7}
{"angle": "N10-C11-C12", "value_degrees": 125.1}
{"angle": "N10-C11-C17", "value_degrees": 117.1}

**C[C@H]1C[C@@H](N)CO1**

{"bond": "C1-C2", "length_angstrom": 1.507}
{"bond": "C2-C3", "length_angstrom": 1.540}
{"bond": "C3-C4", "length_angstrom": 1.539}
{"bond": "C4-N5", "length_angstrom": 1.461}
{"bond": "C4-C6", "length_angstrom": 1.529}
{"bond": "C6-O7", "length_angstrom": 1.417}
{"bond": "O7-C2", "length_angstrom": 1.428}
{"bond": "C1-H8", "length_angstrom": 1.088}
{"bond": "C1-H9", "length_angstrom": 1.090}
{"bond": "C1-H10", "length_angstrom": 1.089}
{"bond": "C2-H11", "length_angstrom": 1.097}
{"bond": "C3-H12", "length_angstrom": 1.089}
{"bond": "C3-H13", "length_angstrom": 1.088}
{"bond": "C4-H14", "length_angstrom": 1.089}
{"bond": "N5-H15", "length_angstrom": 1.014}
{"bond": "N5-H16", "length_angstrom": 1.013}
{"bond": "C6-H17", "length_angstrom": 1.088}
{"bond": "C6-H18", "length_angstrom": 1.098}

{"angle": "C1-C2-C3", "value_degrees": 115.2}
{"angle": "C1-C2-O7", "value_degrees": 108.9}
{"angle": "C3-C2-O7", "value_degrees": 105.1}
{"angle": "C2-C3-C4", "value_degrees": 104.5}
{"angle": "C3-C4-N5", "value_degrees": 109.6}
{"angle": "C3-C4-C6", "value_degrees": 101.3}
{"angle": "N5-C4-C6", "value_degrees": 114.2}
{"angle": "C4-C6-O7", "value_degrees": 104.1}
{"angle": "C6-O7-C2", "value_degrees": 104.6}

**CC(C)(C)CNC(=O)CS(C)(=O)=O**

{"bond": "C1-C2", "length_angstrom": 1.526}
{"bond": "C2-C3", "length_angstrom": 1.526}
{"bond": "C2-C4", "length_angstrom": 1.527}
{"bond": "C2-C5", "length_angstrom": 1.534}
{"bond": "C5-N6", "length_angstrom": 1.451}
{"bond": "N6-C7", "length_angstrom": 1.349}
{"bond": "C7=O8", "length_angstrom": 1.220}
{"bond": "C7-C9", "length_angstrom": 1.520}
{"bond": "C9-S10", "length_angstrom": 1.782}
{"bond": "S10-C11", "length_angstrom": 1.763}
{"bond": "S10=O12", "length_angstrom": 1.438}
{"bond": "S10=O13", "length_angstrom": 1.431}
{"bond": "C1-H14", "length_angstrom": 1.090}
{"bond": "C1-H15", "length_angstrom": 1.090}
{"bond": "C1-H16", "length_angstrom": 1.091}
{"bond": "C3-H17", "length_angstrom": 1.091}
{"bond": "C3-H18", "length_angstrom": 1.090}
{"bond": "C3-H19", "length_angstrom": 1.091}
{"bond": "C4-H20", "length_angstrom": 1.092}
{"bond": "C4-H21", "length_angstrom": 1.090}
{"bond": "C4-H22", "length_angstrom": 1.091}
{"bond": "C5-H23", "length_angstrom": 1.089}
{"bond": "C5-H24", "length_angstrom": 1.092}
{"bond": "N6-H25", "length_angstrom": 1.006}
{"bond": "C9-H26", "length_angstrom": 1.090}
{"bond": "C9-H27", "length_angstrom": 1.086}
{"bond": "C11-H28", "length_angstrom": 1.086}
{"bond": "C11-H29", "length_angstrom": 1.088}
{"bond": "C11-H30", "length_angstrom": 1.087}

{"angle": "C1-C2-C3", "value_degrees": 109.9}
{"angle": "C1-C2-C4", "value_degrees": 109.5}
{"angle": "C1-C2-C5", "value_degrees": 110.4}
{"angle": "C3-C2-C4", "value_degrees": 109.7}
{"angle": "C3-C2-C5", "value_degrees": 107.1}
{"angle": "C4-C2-C5", "value_degrees": 110.2}
{"angle": "C2-C5-N6", "value_degrees": 114.4}
{"angle": "C5-N6-C7", "value_degrees": 122.3}
{"angle": "N6-C7-O8", "value_degrees": 124.8}
{"angle": "N6-C7-C9", "value_degrees": 114.7}
{"angle": "O8-C7-C9", "value_degrees": 120.6}
{"angle": "C7-C9-S10", "value_degrees": 112.0}
{"angle": "C9-S10-C11", "value_degrees": 103.8}
{"angle": "C9-S10-O12", "value_degrees": 107.1}

**Nc1ccc(CS(N)(=O)=O)cc1**

{"bond": "N1-C2", "length_angstrom": 1.395}
{"bond": "C2:C3", "length_angstrom": 1.396}
{"bond": "C3:C4", "length_angstrom": 1.388}
{"bond": "C4:C5", "length_angstrom": 1.393}
{"bond": "C5-C6", "length_angstrom": 1.497}
{"bond": "C6-S7", "length_angstrom": 1.780}
{"bond": "S7-N8", "length_angstrom": 1.645}
{"bond": "S7=O9", "length_angstrom": 1.429}
{"bond": "S7=O10", "length_angstrom": 1.429}
{"bond": "C5:C11", "length_angstrom": 1.395}
{"bond": "C11:C12", "length_angstrom": 1.386}
{"bond": "C12:C2", "length_angstrom": 1.397}
{"bond": "N1-H13", "length_angstrom": 1.006}
{"bond": "N1-H14", "length_angstrom": 1.006}
{"bond": "C3-H15", "length_angstrom": 1.082}
{"bond": "C4-H16", "length_angstrom": 1.082}
{"bond": "C6-H17", "length_angstrom": 1.088}
{"bond": "C6-H18", "length_angstrom": 1.090}
{"bond": "N8-H19", "length_angstrom": 1.010}
{"bond": "N8-H20", "length_angstrom": 1.010}
{"bond": "C11-H21", "length_angstrom": 1.082}
{"bond": "C12-H22", "length_angstrom": 1.082}

{"angle": "N1-C2-C3", "value_degrees": 120.6}
{"angle": "N1-C2-C12", "value_degrees": 120.6}
{"angle": "C3-C2-C12", "value_degrees": 118.7}
{"angle": "C2-C3-C4", "value_degrees": 120.4}
{"angle": "C3-C4-C5", "value_degrees": 121.1}
{"angle": "C4-C5-C6", "value_degrees": 120.5}
{"angle": "C4-C5-C11", "value_degrees": 118.4}
{"angle": "C6-C5-C11", "value_degrees": 121.1}
{"angle": "C5-C6-S7", "value_degrees": 113.0}
{"angle": "C6-S7-N8", "value_degrees": 102.6}
{"angle": "C6-S7-O9", "value_degrees": 107.9}
{"angle": "C6-S7-O10", "value_degrees": 107.7}
{"angle": "N8-S7-O9", "value_degrees": 106.7}
{"angle": "N8-S7-O10", "value_degrees": 109.2}

**C=CC/N=C\C=C\CC(C)=O**

{"bond": "C1=C2", "length_angstrom": 1.331}
{"bond": "C2-C3", "length_angstrom": 1.502}
{"bond": "C3-N4", "length_angstrom": 1.453}
{"bond": "N4=C5", "length_angstrom": 1.277}
{"bond": "C5-C6", "length_angstrom": 1.463}
{"bond": "C6=C7", "length_angstrom": 1.339}
{"bond": "C7-C8", "length_angstrom": 1.497}
{"bond": "C8-C9", "length_angstrom": 1.524}
{"bond": "C9-C10", "length_angstrom": 1.504}
{"bond": "C9=O11", "length_angstrom": 1.209}
{"bond": "C1-H12", "length_angstrom": 1.080}
{"bond": "C1-H13", "length_angstrom": 1.080}
{"bond": "C2-H14", "length_angstrom": 1.084}
{"bond": "C3-H15", "length_angstrom": 1.096}
{"bond": "C3-H16", "length_angstrom": 1.091}
{"bond": "C5-H17", "length_angstrom": 1.089}
{"bond": "C6-H18", "length_angstrom": 1.083}
{"bond": "C7-H19", "length_angstrom": 1.086}
{"bond": "C8-H20", "length_angstrom": 1.089}
{"bond": "C8-H21", "length_angstrom": 1.090}
{"bond": "C10-H22", "length_angstrom": 1.085}
{"bond": "C10-H23", "length_angstrom": 1.090}
{"bond": "C10-H24", "length_angstrom": 1.091}

{"angle": "C1-C2-C3", "value_degrees": 125.8}
{"angle": "C2-C3-N4", "value_degrees": 113.7}
{"angle": "C3-N4-C5", "value_degrees": 118.5}
{"angle": "N4-C5-C6", "value_degrees": 128.5}
{"angle": "C5-C6-C7", "value_degrees": 120.9}
{"angle": "C6-C7-C8", "value_degrees": 124.5}
{"angle": "C7-C8-C9", "value_degrees": 109.2}
{"angle": "C8-C9-C10", "value_degrees": 116.4}
{"angle": "C8-C9-O11", "value_degrees": 120.9}
{"angle": "C10-C9-O11", "value_degrees": 122.7}

**O=C(NCn1nnnc1Cl)OCC(F)F**

{"bond": "O1=C2", "length_angstrom": 1.207}
{"bond": "C2-N3", "length_angstrom": 1.365}
{"bond": "N3-C4", "length_angstrom": 1.427}
{"bond": "C4-N5", "length_angstrom": 1.457}
{"bond": "N5:N6", "length_angstrom": 1.347}
{"bond": "N6:N7", "length_angstrom": 1.289}
{"bond": "N7:N8", "length_angstrom": 1.359}
{"bond": "N8:C9", "length_angstrom": 1.310}
{"bond": "C9-Cl10", "length_angstrom": 1.685}
{"bond": "C2-O11", "length_angstrom": 1.345}
{"bond": "O11-C12", "length_angstrom": 1.426}
{"bond": "C12-C13", "length_angstrom": 1.510}
{"bond": "C13-F14", "length_angstrom": 1.356}
{"bond": "C13-F15", "length_angstrom": 1.355}
{"bond": "C9:N5", "length_angstrom": 1.344}
{"bond": "N3-H16", "length_angstrom": 1.005}
{"bond": "C4-H17", "length_angstrom": 1.085}
{"bond": "C4-H18", "length_angstrom": 1.085}
{"bond": "C12-H19", "length_angstrom": 1.085}
{"bond": "C12-H20", "length_angstrom": 1.087}
{"bond": "C13-H21", "length_angstrom": 1.087}

{"angle": "O1-C2-N3", "value_degrees": 124.7}
{"angle": "O1-C2-O11", "value_degrees": 125.2}
{"angle": "N3-C2-O11", "value_degrees": 110.1}
{"angle": "C2-N3-C4", "value_degrees": 118.8}
{"angle": "N3-C4-N5", "value_degrees": 112.7}
{"angle": "C4-N5-N6", "value_degrees": 120.5}
{"angle": "C4-N5-C9", "value_degrees": 132.1}
{"angle": "N6-N5-C9", "value_degrees": 107.3}
{"angle": "N5-N6-N7", "value_degrees": 106.7}
{"angle": "N6-N7-N8", "value_degrees": 111.3}
{"angle": "N7-N8-C9", "value_degrees": 105.0}
{"angle": "N8-C9-Cl10", "value_degrees": 126.4}
{"angle": "N8-C9-N5", "value_degrees": 109.7}
{"angle": "Cl10-C9-N5", "value_degrees": 123.9}